Calculated geometry (isolated molecules, Å, at the energy minimum):

39
C16H19NO3
H 1.760 0.630 -2.002
O -0.394 -2.019 -0.206
C 0.383 0.958 -0.251
C -2.139 -5.573 1.046
H 1.645 3.046 -1.480
H -1.201 -3.991 -1.812
H -1.123 2.446 -0.351
C -0.242 2.152 -0.929
C -0.263 0.026 -1.310
H -2.575 -6.501 1.386
C 1.230 0.167 -1.177
H 1.968 5.335 -0.025
C -1.927 -5.358 -0.312
H 1.742 -0.654 -0.698
O 2.852 1.958 0.809
H 0.323 4.218 -1.386
H 0.150 3.906 1.032
H -1.947 -4.750 3.021
C -1.230 -3.394 1.527
O -2.083 -1.464 -1.616
C -1.788 -4.590 1.964
H 1.165 0.249 1.647
H -1.822 1.294 -2.235
C -1.026 -3.199 0.170
C -1.026 -1.206 -1.105
N 2.138 4.577 0.622
C 0.734 3.309 -0.939
C -1.365 -4.169 -0.761
H -2.199 -6.120 -1.028
H 1.668 2.624 2.359
C 0.660 1.108 1.206
C 1.582 2.333 1.303
C 1.072 3.576 0.536
H 2.179 4.981 1.550
H -0.246 1.367 -3.056
C -0.746 1.248 -2.095
H -0.947 -2.615 2.220
H -0.258 1.302 1.765
H 3.299 2.791 0.611
SMILES: N[C@H]1C[C@H]2C[C@@]3(C(=O)Oc4ccccc4)C[C@@]23C[C@H]1O